Relaxed molecules, computed positions (Å). Atoms in the order of the SMILES, hydrogens last

N#CCc1ccnc(O)c1

atom x y z
N1 -3.233 1.915 0.988
C2 -2.631 1.257 0.252
C3 -1.854 0.422 -0.659
C4 -0.465 0.101 -0.153
C5 -0.040 0.435 1.133
C6 1.248 0.086 1.508
N7 2.107 -0.553 0.707
C8 1.683 -0.858 -0.507
O9 2.542 -1.501 -1.323
C10 0.412 -0.559 -0.996
H11 -2.406 -0.504 -0.825
H12 -1.789 0.930 -1.621
H13 -0.688 0.956 1.821
H14 1.614 0.328 2.496
H15 3.356 -1.614 -0.817
H16 0.144 -0.842 -2.003

Triple bond: N1#C2
Aromatic bonds: C4:C5, C4:C10, C5:C6, C6:N7, N7:C8, C8:C10

Nc1ccc(C[SiH2]Cl)cc1

atom x y z
N1 2.833 -1.863 -1.144
C2 1.712 -1.076 -0.865
C3 1.857 0.240 -0.423
C4 0.743 0.999 -0.094
C5 -0.548 0.480 -0.197
C6 -1.749 1.293 0.205
Si7 -2.070 1.019 2.020
Cl8 -3.704 2.108 2.631
C9 -0.681 -0.841 -0.629
C10 0.427 -1.609 -0.960
H11 3.647 -1.337 -1.417
H12 2.656 -2.618 -1.786
H13 2.847 0.669 -0.337
H14 0.882 2.019 0.243
H15 -2.633 1.001 -0.364
H16 -1.582 2.356 0.027
H17 -0.915 1.461 2.816
H18 -2.354 -0.400 2.282
H19 -1.669 -1.275 -0.715
H20 0.294 -2.629 -1.295

Aromatic bonds: C2:C3, C2:C10, C3:C4, C4:C5, C5:C9, C9:C10

OC[C@@H]1N[C@H]1OC(F)(F)F

atom x y z
O1 1.663 -0.747 1.878
C2 1.938 -0.186 0.616
C3 0.734 0.523 0.055
N4 -0.103 1.195 1.076
C5 -0.631 0.066 0.355
O6 -1.646 0.405 -0.570
C7 -1.864 -0.506 -1.535
F8 -2.861 -0.077 -2.284
F9 -2.186 -1.702 -1.039
F10 -0.795 -0.686 -2.316
H11 1.233 -0.055 2.392
H12 2.229 -1.004 -0.043
H13 2.774 0.518 0.671
H14 0.860 1.029 -0.894
H15 -0.504 2.052 0.711
H16 -0.842 -0.825 0.927

C=CCC(C(=O)O)C(=O)O

atom x y z
C1 -1.625 -0.782 1.692
C2 -1.390 -0.605 0.393
C3 -0.981 0.703 -0.207
C4 0.463 0.651 -0.761
C5 1.432 0.388 0.364
O6 2.143 -0.586 0.488
O7 1.425 1.376 1.262
C8 0.509 -0.324 -1.943
O9 -0.169 -0.106 -2.909
O10 1.283 -1.401 -1.851
H11 -1.553 0.041 2.392
H12 -1.904 -1.748 2.088
H13 -1.472 -1.448 -0.285
H14 -1.622 0.958 -1.049
H15 -1.045 1.497 0.534
H16 0.697 1.636 -1.167
H17 2.055 1.130 1.953
H18 1.752 -1.382 -0.994

Double bonds: C1=C2, C5=O6, C8=O9

FC(F)(F)Oc1cc([C@@H]2CO2)[nH]n1

atom x y z
F1 1.551 -0.957 -4.274
C2 0.989 -0.423 -3.210
F3 -0.239 -0.017 -3.546
F4 1.676 0.661 -2.857
O5 0.972 -1.362 -2.243
C6 0.551 -0.968 -0.996
C7 -0.467 -0.066 -0.636
C8 -0.462 -0.126 0.742
C9 -1.246 0.579 1.769
C10 -0.585 1.412 2.779
O11 -1.044 0.094 3.098
N12 0.495 -1.010 1.090
N13 1.135 -1.546 0.034
H14 -1.094 0.531 -1.270
H15 -2.275 0.798 1.514
H16 0.491 1.522 2.737
H17 -1.139 2.212 3.250
H18 0.693 -1.331 2.020

Aromatic bonds: C6:C7, C6:N13, C7:C8, C8:N12, N12:N13

C#CC/N=C(\C[Si](C)(C)C)OC

atom x y z
C1 0.862 3.151 0.815
C2 1.490 2.483 0.032
C3 2.257 1.666 -0.914
N4 1.439 0.757 -1.708
C5 0.943 -0.260 -1.129
C6 0.977 -0.663 0.305
Si7 -0.760 -0.636 1.082
C8 -1.497 -2.344 0.941
C9 -1.844 0.596 0.197
C10 -0.561 -0.161 2.876
O11 0.215 -1.146 -1.845
C12 0.061 -0.849 -3.231
H13 0.308 3.749 1.495
H14 2.769 2.334 -1.605
H15 3.034 1.127 -0.363
H16 1.641 -0.018 0.875
H17 1.347 -1.688 0.374
H18 -0.906 -3.079 1.490
H19 -2.513 -2.368 1.340
H20 -1.534 -2.653 -0.103
H21 -1.412 1.596 0.224
H22 -2.830 0.633 0.663
H23 -1.977 0.314 -0.848
H24 0.097 -0.857 3.400
H25 -0.133 0.838 2.966
H26 -1.524 -0.164 3.391
H27 -0.564 -1.643 -3.627
H28 -0.413 0.120 -3.365
H29 1.028 -0.835 -3.729

Double bond: N4=C5
Triple bond: C1#C2

COC/C=N/CS

atom x y z
C1 -0.891 1.326 -1.753
O2 0.494 1.566 -1.593
C3 1.180 0.417 -1.143
C4 0.851 0.118 0.289
N5 0.415 -1.020 0.643
C6 0.099 -1.190 2.045
S7 -1.690 -1.319 2.295
H8 -1.334 2.255 -2.098
H9 -1.364 1.027 -0.814
H10 -1.066 0.541 -2.495
H11 0.944 -0.459 -1.753
H12 2.242 0.645 -1.238
H13 0.980 0.944 0.998
H14 0.414 -0.344 2.666
H15 0.578 -2.096 2.407
H16 -1.851 -2.412 1.543

Double bond: C4=N5

CC#CCNC(=O)CC

atom x y z
C1 -0.851 3.848 -2.382
C2 -0.953 2.760 -1.415
C3 -1.050 1.866 -0.612
C4 -1.151 0.780 0.359
N5 -0.077 -0.177 0.156
C6 -0.034 -1.323 0.880
O7 -0.865 -1.563 1.739
C8 1.086 -2.279 0.521
C9 1.507 -3.126 1.709
H10 -0.721 3.458 -3.390
H11 -0.005 4.493 -2.151
H12 -1.756 4.454 -2.368
H13 -1.103 1.176 1.374
H14 -2.110 0.270 0.267
H15 0.610 0.011 -0.551
H16 1.931 -1.722 0.115
H17 0.712 -2.916 -0.283
H18 1.925 -2.505 2.500
H19 0.647 -3.649 2.121
H20 2.257 -3.856 1.413

Double bond: C6=O7
Triple bond: C2#C3